Computed bonds broken and formed (isolated molecules, 298.15 K, bond dissociation enthalpies in kcal/mol, ±0.6 kcal/mol)

O=CC1CC(c2ccccc2)C(=O)O1 + ClCl (chlorine) -> O=CC1OC(=O)C(c2ccccc2)C1Cl + Cl (hydrogen chloride): ΔH -27.4 kcal/mol
  broken: C-H in O=CC1CC(c2ccccc2)C(=O)O1 98.6, Cl-Cl in ClCl (chlorine) 57.8
  formed: C-Cl in O=CC1OC(=O)C(c2ccccc2)C1Cl 80.8, H-Cl in Cl (hydrogen chloride) 103.0